## Conformers, calculated (gas phase, atoms numbered as in the SMILES, hydrogens last, ±0.004 eV)

### COCSc1cn[nH]c1C(=O)[C@H]1C[C@H](C(C)(C)C)CCO1

conformer: shape, relative energy (eV)
1: C1-O2-C3-S4 -70°; O2-C3-S4-C5 -72°; C3-S4-C5-C6 50°; N8-C9-C10-O11 7°; C9-C10-C12-C13 69°; C10 on C12 axial; C15 on C14 equatorial, 0.000
2: C1-O2-C3-S4 -66°; O2-C3-S4-C5 -33°; C3-S4-C5-C6 140°; N8-C9-C10-O11 -9°; C9-C10-C12-C13 -160°; C10 on C12 axial; C15 on C14 equatorial, 0.087
3: C1-O2-C3-S4 -67°; O2-C3-S4-C5 -68°; C3-S4-C5-C6 10°; N8-C9-C10-O11 175°; C9-C10-C12-C13 -95°; hydrogen bond N8-H···O21 2.02 Å, 0.097
4: C1-O2-C3-S4 67°; O2-C3-S4-C5 67°; C3-S4-C5-C6 -9°; N8-C9-C10-O11 -178°; C9-C10-C12-C13 -132°; hydrogen bond N8-H···O21 2.00 Å, 0.118
5: C1-O2-C3-S4 -72°; O2-C3-S4-C5 -69°; C3-S4-C5-C6 -101°; N8-C9-C10-O11 -151°; C9-C10-C12-C13 -173°; hydrogen bond N8-H···O21 2.06 Å, 0.156

### COCSc1cn[nH]c1C(=O)[C@H]1C[C@@H](C(C)(C)C)CCO1

1: C1-O2-C3-S4 70°; O2-C3-S4-C5 69°; C3-S4-C5-C6 -85°; N8-C9-C10-O11 -6°; C9-C10-C12-C13 174°; C10 on C12 equatorial; C15 on C14 equatorial, 0.000
2: C1-O2-C3-S4 70°; O2-C3-S4-C5 65°; C3-S4-C5-C6 -118°; N8-C9-C10-O11 171°; C9-C10-C12-C13 -87°; C10 on C12 equatorial; C15 on C14 equatorial; hydrogen bond N8-H···O21 1.98 Å, 0.014
3: C1-O2-C3-S4 71°; O2-C3-S4-C5 65°; C3-S4-C5-C6 -117°; N8-C9-C10-O11 169°; C9-C10-C12-C13 -84°; C10 on C12 equatorial; C15 on C14 equatorial; hydrogen bond N8-H···O21 2.00 Å, 0.014
4: C1-O2-C3-S4 -72°; O2-C3-S4-C5 -70°; C3-S4-C5-C6 -100°; N8-C9-C10-O11 -155°; C9-C10-C12-C13 -171°; C10 on C12 equatorial; C15 on C14 equatorial; hydrogen bond N8-H···O21 2.03 Å, 0.044
5: C1-O2-C3-S4 70°; O2-C3-S4-C5 -96°; C3-S4-C5-C6 122°; N8-C9-C10-O11 -174°; C9-C10-C12-C13 -111°; C10 on C12 equatorial; C15 on C14 equatorial; hydrogen bond N8-H···O21 1.96 Å, 0.070